## Calculated enthalpies of isomers (gas phase, 298.15 K)

### C4H10O2Si (±0.17 kcal/mol)

isomer             enthalpy above the lowest of these (kcal/mol)
OC/C=C(\O)C[SiH3]  0.0
OC/C=C(/O)C[SiH3]  3.1

### C7H12O2S3 (±0.5 kcal/mol)

isomer                               enthalpy above the lowest of these (kcal/mol)
CS(=O)(=O)[C@@H]1CCCS[C@H]2S[C@H]21  0.0
CS(=O)(=O)CS[C@@]12C[C@@H]1CCS2      8.7
C=C[C@@H](S/C=C/SC)S(C)(=O)=O        22.6
C=C[C@@]1(S)SCC[C@@H]1S(C)(=O)=O     5.4

### C9H15P (±0.2 kcal/mol)

isomer                       enthalpy above the lowest of these (kcal/mol)
CP(C)[C@H]1C=C[C@H](C)C=C1   0.0
CP(C)[C@H]1C=C[C@@H](C)C=C1  0.1

### C8H13NO2 (±0.2 kcal/mol)

isomer                     enthalpy above the lowest of these (kcal/mol)
CC(=O)C/C=C/[C@@H](C=O)CN  0.0
CC(=O)C/C=C\[C@@H](C=O)CN  0.3